## Vibrations (computed, isolated molecules, harmonic)

### C#C[C@H]1C=CCC[C@@H]1C(=C)C, C11H14

Harmonic vibrations (cm^-1): 16, 73, 112, 146, 181, 200, 225, 281, 323, 376, 425, 472, 486, 524, 558, 572, 645, 647, 681, 729, 732, 831, 877, 903, 916, 932, 984, 999, 1009, 1030, 1062, 1065, 1070, 1095, 1112, 1186, 1221, 1245, 1283, 1308, 1314, 1324, 1363, 1378, 1381, 1417, 1422, 1457, 1484, 1492, 1499, 1502, 1701, 1702, 2171, 3009, 3020, 3027, 3033, 3039, 3065, 3086, 3093, 3127, 3140, 3159, 3183, 3229, 3465
Zero-point energy: 567.1 kJ/mol
Entropy at 298.15 K (vibrations below 60 cm^-1 counted as 60): 431.7 J/(mol K)
Rotational constants (GHz): 1.372, 1.028, 0.697

### CC(C)(C)CCC(Cl)Cl, C7H14Cl2

Harmonic vibrations (cm^-1): 22, 68, 109, 135, 202, 236, 251, 274, 280, 315, 336, 351, 401, 419, 450, 503, 680, 743, 786, 808, 942, 950, 956, 961, 980, 1030, 1064, 1088, 1103, 1173, 1226, 1253, 1274, 1291, 1308, 1342, 1357, 1402, 1404, 1405, 1432, 1479, 1488, 1492, 1494, 1498, 1516, 1516, 1526, 3012, 3023, 3025, 3030, 3057, 3070, 3099, 3100, 3101, 3104, 3106, 3110, 3113, 3136
Zero-point energy: 522.8 kJ/mol
Entropy at 298.15 K (vibrations below 60 cm^-1 counted as 60): 439.7 J/(mol K)
Rotational constants (GHz): 1.917, 0.525, 0.460

### CC(C)[C@H](CO)c1c(Br)ccn1C, C10H16BrNO

Harmonic vibrations (cm^-1): 32, 56, 78, 93, 106, 157, 159, 170, 225, 239, 246, 263, 300, 320, 342, 355, 376, 401, 439, 496, 530, 618, 653, 692, 720, 760, 840, 874, 932, 943, 959, 972, 1011, 1040, 1053, 1094, 1106, 1149, 1154, 1161, 1189, 1202, 1203, 1226, 1283, 1344, 1353, 1364, 1383, 1389, 1404, 1419, 1420, 1427, 1458, 1478, 1493, 1498, 1501, 1510, 1518, 1522, 1525, 1538, 1570, 3019, 3026, 3029, 3038, 3049, 3053, 3094, 3102, 3113, 3116, 3123, 3126, 3152, 3257, 3276, 3804
Zero-point energy: 650.2 kJ/mol
Entropy at 298.15 K (vibrations below 60 cm^-1 counted as 60): 509.1 J/(mol K)
Rotational constants (GHz): 0.634, 0.524, 0.406